**Conformers of O=[N+]([O-])c1ccc([C@@H]2CCC=C2C(F)F)cc1, computed (isolated molecules, atoms numbered as in the SMILES, hydrogens last, ±0.4 kJ/mol)**

conformer  shape                                                      energy above the lowest (kJ/mol)
1          O1-N2-C4-C5 -1°; C6-C7-C8-C9 -129°; C11-C12-C13-F14 127°   0.0
2          O1-N2-C4-C5 -1°; C6-C7-C8-C9 -121°; C11-C12-C13-F14 -119°  0.3
3          O1-N2-C4-C5 179°; C6-C7-C8-C9 61°; C11-C12-C13-F14 123°    0.9
4          O1-N2-C4-C5 -1°; C6-C7-C8-C9 65°; C11-C12-C13-F14 -113°    4.4